Computed effects of one substituent (gas phase, 298.15 K, machine-learned potential, ±0.5 kcal/mol):

Addition of methanol to the carbonyl group with CO

substituent: molecule, product, reaction enthalpy (kcal/mol)
- propargyl: C#CCC(C=O)CC(=C)C, C#CCC(CC(=C)C)C(O)OC, -13.5
- trifluoromethoxy: C=C(C)CC(C=O)OC(F)(F)F, C=C(C)CC(OC(F)(F)F)C(O)OC, -13.4
- 4-methylphenyl: C=C(C)CC(C=O)c1ccc(C)cc1, C=C(C)CC(c1ccc(C)cc1)C(O)OC, -11.8
- cyclopropyl: C=C(C)CC(C=O)C1CC1, C=C(C)CC(C1CC1)C(O)OC, -13.5
- 4-pyridyl: C=C(C)CC(C=O)c1ccncc1, C=C(C)CC(c1ccncc1)C(O)OC, -11.6
- H: C=C(C)CCC=O, C=C(C)CCC(O)OC, -11.6

Bond dissociation enthalpy

substituent: molecule, product, bond dissociation enthalpy (kcal/mol)
- H: O=CCC(=O)Cl, [CH2]C=O + O=[C]Cl, 76.4
- trifluoromethyl: O=C(Cl)CC(=O)C(F)(F)F, O=[C]Cl + [CH2]C(=O)C(F)(F)F, 74.8
- methylsulfonyl: CS(=O)(=O)C(=O)CC(=O)Cl, [CH2]C(=O)S(C)(=O)=O + O=[C]Cl, 75.7
- hydroxy: O=C(O)CC(=O)Cl, [CH2]C(=O)O + O=[C]Cl, 78.7
- methoxy: COC(=O)CC(=O)Cl, [CH2]C(=O)OC + O=[C]Cl, 79.5
- cyclopropyl: O=C(Cl)CC(=O)C1CC1, O=[C]Cl + [CH2]C(=O)C1CC1, 78.3
- amino: NC(=O)CC(=O)Cl, [CH2]C(N)=O + O=[C]Cl, 82.2
- 2-thienyl: O=C(Cl)CC(=O)c1cccs1, O=[C]Cl + [CH2]C(=O)c1cccs1, 78.4

Proton affinity

substituent: molecule, product, proton affinity (kcal/mol)
- 4-fluorophenyl: O=CCC(=O)c1ccc(F)cc1, O=CCC(=[OH+])c1ccc(F)cc1, 208.6
- carboxymethyl: O=CCC(=O)CC(=O)O, O=CCC(=[OH+])CC(=O)O, 201.5
- isopropyl: CC(C)C(=O)CC=O, CC(C)C(=[OH+])CC=O, 204.1
- cyclopropyl: O=CCC(=O)C1CC1, O=CCC(=[OH+])C1CC1, 209.0
- chloro: O=CCC(=O)Cl, O=CCC(=[OH+])Cl, 186.2
- methoxymethyl: COCC(=O)CC=O, COCC(=[OH+])CC=O, 202.0
- methoxycarbonyl: COC(=O)C(=O)CC=O, COC(=O)C(=[OH+])CC=O, 193.5
- trifluoromethoxy: O=CCC(=O)OC(F)(F)F, O=CCC(=[OH+])OC(F)(F)F, 188.4
- 4-methoxyphenyl: COc1ccc(C(=O)CC=O)cc1, COc1ccc(C(=[OH+])CC=O)cc1, 217.3
- amino: NC(=O)CC=O, NC(=[OH+])CC=O, 209.1
- methoxy: COC(=O)CC=O, COC(=[OH+])CC=O, 203.1
- 4-cyanophenyl: N#Cc1ccc(C(=O)CC=O)cc1, N#Cc1ccc(C(=[OH+])CC=O)cc1, 201.8
- hydroxymethyl: O=CCC(=O)CO, O=CCC(=[OH+])CO, 198.6
- vinyl: C=CC(=O)CC=O, C=CC(=[OH+])CC=O, 204.2
- propargyl: C#CCC(=O)CC=O, C#CCC(=[OH+])CC=O, 199.0
- ethyl: CCC(=O)CC=O, CCC(=[OH+])CC=O, 202.0
- dimethylphosphino: CP(C)C(=O)CC=O, CP(C)C(=[OH+])CC=O, 208.1
- fluoromethyl: O=CCC(=O)CF, O=CCC(=[OH+])CF, 194.0
- 4-aminophenyl: Nc1ccc(C(=O)CC=O)cc1, Nc1ccc(C(=[OH+])CC=O)cc1, 222.5
- benzyl: O=CCC(=O)Cc1ccccc1, O=CCC(=[OH+])Cc1ccccc1, 205.4
- isopropenyl: C=C(C)C(=O)CC=O, C=C(C)C(=[OH+])CC=O, 205.9
- trimethylsilyl: C[Si](C)(C)C(=O)CC=O, C[Si](C)(C)C(=[OH+])CC=O, 207.8
- mercapto: O=CCC(=O)S, O=CCC(=[OH+])S, 197.7
- phenyl: O=CCC(=O)c1ccccc1, O=CCC(=[OH+])c1ccccc1, 210.1
- propynyl: CC#CC(=O)CC=O, CC#CC(=[OH+])CC=O, 205.3
- chloromethyl: O=CCC(=O)CCl, O=CCC(=[OH+])CCl, 193.8
- 4-(trifluoromethyl)phenyl: O=CCC(=O)c1ccc(C(F)(F)F)cc1, O=CCC(=[OH+])c1ccc(C(F)(F)F)cc1, 203.9
- 2-thienyl: O=CCC(=O)c1cccs1, O=CCC(=[OH+])c1cccs1, 211.3
- methylsulfinyl: CS(=O)C(=O)CC=O, CS(=O)C(=[OH+])CC=O, 188.1
- oxiranyl: O=CCC(=O)C1CO1, O=CCC(=[OH+])C1CO1, 199.3
- bromo: O=CCC(=O)Br, O=CCC(=[OH+])Br, 186.3
- ethynyl: C#CC(=O)CC=O, C#CC(=[OH+])CC=O, 197.8
- 4-nitrophenyl: O=CCC(=O)c1ccc([N+](=O)[O-])cc1, O=CCC(=[OH+])c1ccc([N+](=O)[O-])cc1, 200.9
- cyclobutyl: O=CCC(=O)C1CCC1, O=CCC(=[OH+])C1CCC1, 206.2
- 4-methylphenyl: Cc1ccc(C(=O)CC=O)cc1, Cc1ccc(C(=[OH+])CC=O)cc1, 213.3
- acetyl: CC(=O)C(=O)CC=O, CC(=O)C(=[OH+])CC=O, 192.4
- acetamido: CC(=O)NC(=O)CC=O, CC(=O)NC(=[OH+])CC=O, 210.8
- allyl: C=CCC(=O)CC=O, C=CCC(=[OH+])CC=O, 203.4
- 4-pyridyl: O=CCC(=O)c1ccncc1, O=CCC(=[OH+])c1ccncc1, 201.6
- carboxy: O=CCC(=O)C(=O)O, O=CCC(=[OH+])C(=O)O, 185.9